## Calculated enthalpies of homolysis (gas phase, 298.15 K, ±0.5 kcal/mol)

### CC(O)C(=O)OCS(C)(=O)=O

bond,radicals formed,enthalpy of homolysis (kcal/mol)
O-H,CC([O])C(=O)OCS(C)(=O)=O + [H] (hydrogen atom),109.2
C-H,[CH2]S(=O)(=O)COC(=O)C(C)O + [H] (hydrogen atom),104.4
C-H,[CH2]C(O)C(=O)OCS(C)(=O)=O + [H] (hydrogen atom),102.9
C-O,CC(O)[C]=O + CS(=O)(=O)C[O],100.3
C-H,CC(O)C(=O)O[CH]S(C)(=O)=O + [H] (hydrogen atom),99.7
C-C,C[CH]O + CS(=O)(=O)CO[C]=O,91.1
C-O,CC(O)C([O])=O + [CH2]S(C)(=O)=O,89.3
C-O,C[CH]C(=O)OCS(C)(=O)=O + [OH] (hydroxyl radical),88.4
C-H,C[C](O)C(=O)OCS(C)(=O)=O + [H] (hydrogen atom),81.9
C-C,[CH3] (methyl radical) + CS(=O)(=O)COC(=O)[CH]O,76.0
C-S,CC(O)C(=O)OC[S](=O)=O + [CH3] (methyl radical),71.9
C-S,[CH2]OC(=O)C(C)O + C[S](=O)=O,66.9

### CC(O)C(=O)OC[N+](=O)[O-]

bond,radicals formed,enthalpy of homolysis (kcal/mol)
O-H,CC([O])C(=O)OC[N+](=O)[O-] + [H] (hydrogen atom),109.7
C-H,[CH2]C(O)C(=O)OC[N+](=O)[O-] + [H] (hydrogen atom),103.4
C-O,CC(O)[C]=O + [O]C[N+](=O)[O-],99.5
C-H,CC(O)C(=O)O[CH][N+](=O)[O-] + [H] (hydrogen atom),98.9
C-C,C[CH]O + O=[C]OC[N+](=O)[O-],93.2
C-O,CC(O)C([O])=O + [CH2][N+](=O)[O-],89.1
C-O,C[CH]C(=O)OC[N+](=O)[O-] + [OH] (hydroxyl radical),88.2
C-H,C[C](O)C(=O)OC[N+](=O)[O-] + [H] (hydrogen atom),81.2
C-C,[CH3] (methyl radical) + O=C([CH]O)OC[N+](=O)[O-],75.9
C-N,[CH2]OC(=O)C(C)O + O=[N+][O-],58.6

### CCC(O)C(=O)OCBr

bond,radicals formed,enthalpy of homolysis (kcal/mol)
O-H,CCC([O])C(=O)OCBr + [H] (hydrogen atom),109.9
C-H,[CH2]CC(O)C(=O)OCBr + [H] (hydrogen atom),101.5
C-H,C[CH]C(O)C(=O)OCBr + [H] (hydrogen atom),99.8
C-H,CCC(O)C(=O)O[CH]Br + [H] (hydrogen atom),99.6
C-O,CCC(O)[C]=O + [O]CBr,97.3
C-C,CC[CH]O + O=[C]OCBr,91.7
C-C,[CH3] (methyl radical) + [CH2]C(O)C(=O)OCBr,91.3
C-O,CC[CH]C(=O)OCBr + [OH] (hydroxyl radical),89.3
C-O,CCC(O)C([O])=O + [CH2]Br,88.6
C-H,CC[C](O)C(=O)OCBr + [H] (hydrogen atom),81.9
C-C,[CH2]C (ethyl radical) + O=C([CH]O)OCBr,75.1
C-Br,[CH2]OC(=O)C(O)CC + [Br] (bromine atom),67.9